**Tautomers, calculated (isolated molecules, 298.15 K, ±1.5 kJ/mol)**

tautomer A      tautomer B        ΔH (A to B) (kJ/mol)  ΔG (A to B) (kJ/mol)  B at equilibrium (%)
ONc1ccncc1      ON=c1cc[nH]cc1    14.0                  13.6                  <1
Sc1ncccc1Br     S=c1[nH]cccc1Br   14.0                  15.0                  <1
COC1CC(N)OC1=O  COC1=C(O)OC(N)C1  113.2                 109.4                 <1